Bond dissociation enthalpies of C=C=CCCCl, computed (isolated molecules, 298.15 K, ±1.8 kJ/mol)

bond	radicals formed	bond dissociation enthalpy (kJ/mol)
C-H	C=C=CC[CH]Cl + hydrogen atom, [H]	409
C-H	[CH]=C=CCCCl + hydrogen atom, [H]	377
C-H	C=C=[C]CCCl + hydrogen atom, [H]	370
C-H	C=C=C[CH]CCl + hydrogen atom, [H]	363
C-Cl	[CH2]CC=C=C + chlorine atom, [Cl]	356
C-C	[CH]=C=C + [CH2]CCl	331
C-C	[CH2]C=C=C + [CH2]Cl	317